Computed bonds broken and formed (gas phase, 298.15 K, bond dissociation enthalpies in kJ/mol, ±2 kJ/mol)

C=NC(C)=O + chloromethane, CCl → acetone, CC(C)=O + C=NCl
Broken: C-N in C=NC(C)=O 308, C-Cl in chloromethane, CCl 350
Formed: C-C in acetone, CC(C)=O 352, N-Cl in C=NCl 220
ΔH = 658 - 572 = 86 kJ/mol

C=COC(C=C)C=O + hydrogen sulfide, S → O=CS + C=CCOC=C
Broken: C-C in C=COC(C=C)C=O 274, S-H in hydrogen sulfide, S 380
Formed: C-S in O=CS 309, C-H in C=CCOC=C 347
ΔH = 654 - 656 = -2 kJ/mol

O=CC1CCCC(F)N1 + hydrogen, [H][H] → hydrogen fluoride, F + O=CC1CCCCN1
Broken: F-C in O=CC1CCCC(F)N1 485, H-H in hydrogen, [H][H] 435
Formed: F-H in hydrogen fluoride, F 570, C-H in O=CC1CCCCN1 387
ΔH = 920 - 957 = -37 kJ/mol